Calculated reaction enthalpies from bond strengths (gas phase, 298.15 K, bond dissociation enthalpies in kcal/mol, ±0.5 kcal/mol):

CCC1CC(C=O)CCC1=O + hydrogen ([H][H]) -> CCC1CCCCC1=O + formaldehyde (C=O); broken C-C in CCC1CC(C=O)CCC1=O 82.4, H-H in hydrogen ([H][H]) 104.1; formed C-H in CCC1CCCCC1=O 99.2, C-H in formaldehyde (C=O) 88.1; ΔH 186.5 - 187.3 = -0.8 kcal/mol

CCC1CC(CO)CCC1=O + water (O) -> CC(O)C1CC(CO)CCC1=O + hydrogen ([H][H]); broken C-H in CCC1CC(CO)CCC1=O 99.2, O-H in water (O) 118.6; formed C-O in CC(O)C1CC(CO)CCC1=O 97.8, H-H in hydrogen ([H][H]) 104.1; ΔH 217.8 - 201.9 = 15.9 kcal/mol